Computed bond lengths and angles of CS(=O)(=O)CCOc1c[nH]c(CN[C@@H]2CCCN[C@@H]3OCC[C@H]32)n1 (gas phase, atoms numbered as in the SMILES, hydrogens last):

bond	length (Å)
C1-S2	1.764
S2=O3	1.437
S2=O4	1.434
S2-C5	1.784
C5-C6	1.508
C6-O7	1.426
O7-C8	1.353
C8:C9	1.369
C9:N10	1.384
N10:C11	1.351
C11-C12	1.499
C12-N13	1.457
N13-C14	1.466
C14-C15	1.532
C15-C16	1.532
C16-C17	1.534
C17-N18	1.460
N18-C19	1.445
C19-O20	1.410
O20-C21	1.438
C21-C22	1.532
C22-C23	1.525
C11:N24	1.322
N24:C8	1.360
C23-C14	1.515
C23-C19	1.521

angle	value (degrees)
C1-S2-O3	108.0
C1-S2-O4	107.8
C1-S2-C5	105.7
O3-S2-O4	120.0
O3-S2-C5	107.7
O4-S2-C5	106.8
S2-C5-C6	113.9
C5-C6-O7	107.4
C6-O7-C8	115.4
O7-C8-C9	125.2
O7-C8-N24	122.9
C9-C8-N24	111.8
C8-C9-N10	103.6
C9-N10-C11	108.3